**Interaction energies, computed (isolated molecules, molecules kept rigid in the shapes that they have in contact, zero with the same shapes far apart, ±0.1 kcal/mol)**

**methane (C) and fluoroform (FC(F)F), C···C**

distance (Å)  interaction energy (kcal/mol)
3.20          -0.1
3.40          -0.8
3.60          -1.0
3.80          -0.9
4.00          -0.8
4.30          -0.5
4.60          -0.4
5.10          -0.2
5.60          -0.1
6.60          0.0
7.60          0.0
9.60          0.0

**N[C@@H](Br)CCS and hydrogen bromide (Br), Br···Br**

distance (Å)  interaction energy (kcal/mol)
3.52          -2.9
3.72          -4.7
3.92          -5.1
4.12          -4.9
4.32          -4.3
4.62          -3.5
4.92          -2.7
5.42          -1.6
5.92          -1.0
6.92          -0.3
7.92          0.0
9.92          0.0

**aniline (Nc1ccccc1) and glyoxal (O=CC=O), C···C**

distance (Å)  interaction energy (kcal/mol)
2.57          -2.6
2.77          -6.0
2.97          -6.7
3.17          -6.3
3.37          -5.4
3.67          -4.1
3.97          -3.0
4.47          -1.7
4.97          -1.0
5.97          -0.4
6.97          -0.1
8.97          0.0

**acetic acid (CC(=O)O) and butane (CCCC), C···C**

distance (Å)  interaction energy (kcal/mol)
3.18          -1.0
3.38          -2.5
3.58          -2.8
3.78          -2.6
3.98          -2.3
4.28          -1.7
4.58          -1.2
5.08          -0.7
5.58          -0.4
6.58          -0.1
7.58          -0.1
9.58          0.0

**CSC[S@@](C)=O and furan (c1ccoc1), S···O**

distance (Å)  interaction energy (kcal/mol)
2.92          -2.7
3.12          -5.2
3.32          -5.7
3.52          -5.4
3.72          -4.8
4.02          -3.8
4.32          -2.9
4.82          -1.9
5.32          -1.2
6.32          -0.6
7.32          -0.3
9.32          -0.1

**F[C@@H]1CN1 and dimethyl sulfide (CSC), H···S**

distance (Å)  interaction energy (kcal/mol)
2.11          -2.4
2.31          -4.8
2.51          -5.4
2.71          -5.1
2.91          -4.4
3.21          -3.4
3.51          -2.5
4.01          -1.5
4.51          -1.0
5.51          -0.4
6.51          -0.2
8.51          -0.1